## Conformers of c1cc2c(nc1O[C@H]1CC[C@H]3C[C@@H]3C1)N[C@H]1CC[C@H]21 (calculated, gas phase, atoms numbered as in the SMILES, hydrogens last, ±0.004 eV)

| conformer | shape | ΔE (eV) |
| --- | --- | --- |
| 1 | N5-C6-O7-C8 -4°; C6-O7-C8-C9 162° | 0.000 |
| 2 | N5-C6-O7-C8 1°; C6-O7-C8-C9 81° | 0.016 |
| 3 | N5-C6-O7-C8 0°; C6-O7-C8-C9 -69° | 0.111 |
| 4 | N5-C6-O7-C8 -1°; C6-O7-C8-C9 -69° | 0.111 |